## Conformers of CO[C@H]1SCN[C@H](CCc2cnccn2)[C@H]1/C=N/O, computed (gas phase, atoms numbered as in the SMILES, hydrogens last, machine-learned potential, ±0.1 kcal/mol)

conformer: shape, ΔE (kcal/mol)
1: C1-O2-C3-S4 71°; N6-C7-C8-C9 60°; C7-C8-C9-C10 -176°; C8-C9-C10-C11 -117°; C7-C16-C17-N18 -126°; O2 on C3 axial; C8 on C7 equatorial; C17 on C16 equatorial, 0.00
2: C1-O2-C3-S4 72°; N6-C7-C8-C9 61°; C7-C8-C9-C10 177°; C8-C9-C10-C11 112°; C7-C16-C17-N18 -125°; O2 on C3 axial; C8 on C7 equatorial; C17 on C16 equatorial, 0.01
3: C1-O2-C3-S4 71°; N6-C7-C8-C9 61°; C7-C8-C9-C10 180°; C8-C9-C10-C11 105°; C7-C16-C17-N18 -125°; O2 on C3 axial; C8 on C7 equatorial; C17 on C16 equatorial, 0.02
4: C1-O2-C3-S4 71°; N6-C7-C8-C9 67°; C7-C8-C9-C10 70°; C8-C9-C10-C11 90°; C7-C16-C17-N18 -127°; O2 on C3 axial; C8 on C7 equatorial; C17 on C16 equatorial, 0.37
5: C1-O2-C3-S4 71°; N6-C7-C8-C9 167°; C7-C8-C9-C10 -52°; C8-C9-C10-C11 133°; C7-C16-C17-N18 -123°; O2 on C3 axial; C8 on C7 equatorial; C17 on C16 equatorial, 1.36